## Conformers, computed (isolated molecules, atoms numbered as in the SMILES, hydrogens last, machine-learned potential, ±0.004 eV)

### Nc1nc(/N=C/[C@@H]2CCCNCC2)co1

conformer  shape                                                 ΔE (eV)
1          H16-N1-C2-N3 20°; N3-C4-N5-C6 3°; N5-C6-C7-C8 123°    0.000
2          H16-N1-C2-N3 21°; N3-C4-N5-C6 0°; N5-C6-C7-C8 4°      0.009
3          H16-N1-C2-N3 154°; N3-C4-N5-C6 2°; N5-C6-C7-C8 -121°  0.042
4          H16-N1-C2-N3 -21°; N3-C4-N5-C6 -1°; N5-C6-C7-C8 123°  0.048
5          H16-N1-C2-N3 153°; N3-C4-N5-C6 1°; N5-C6-C7-C8 122°   0.067

### N#COC(=O)c1ccc[nH]1

conformer  shape                             ΔE (eV)
1          C2-O3-C4-O5 0°; O3-C4-C6-C7 0°    0.000
2          C2-O3-C4-O5 0°; O3-C4-C6-C7 180°  0.051

### CCC[SiH2]P(C)C

conformer  shape                                                      ΔE (eV)
1          C1-C2-C3-Si4 -180°; C2-C3-Si4-P5 -63°; C3-Si4-P5-C6 -172°  0.000
2          C1-C2-C3-Si4 177°; C2-C3-Si4-P5 56°; C3-Si4-P5-C6 -85°     0.006
3          C1-C2-C3-Si4 -180°; C2-C3-Si4-P5 179°; C3-Si4-P5-C6 72°    0.007
4          C1-C2-C3-Si4 -61°; C2-C3-Si4-P5 -46°; C3-Si4-P5-C6 -68°    0.013
5          C1-C2-C3-Si4 -180°; C2-C3-Si4-P5 -180°; C3-Si4-P5-C6 -50°  0.019